**Reaction enthalpies from bond strengths (computed, isolated molecules, 298.15 K, bond dissociation enthalpies in kcal/mol, machine-learned potential, ±0.5 kcal/mol)**

CC(C)c1cccc(CCc2ccccc2)c1 + hydrogen peroxide (OO) → 2-propanol (CC(C)O) + Oc1cccc(CCc2ccccc2)c1: ΔH -55.4 kcal/mol
  broken: C-C in CC(C)c1cccc(CCc2ccccc2)c1 101.6, O-O in hydrogen peroxide (OO) 50.1
  formed: C-O in 2-propanol (CC(C)O) 95.4, C-O in Oc1cccc(CCc2ccccc2)c1 111.7

CC(=O)CNC(=O)C(N)S(C)(=O)=O + hydrogen fluoride (F) → CC(=O)CF + CS(=O)(=O)C(N)C(N)=O: ΔH 11.3 kcal/mol
  broken: C-N in CC(=O)CNC(=O)C(N)S(C)(=O)=O 94.5, F-H in hydrogen fluoride (F) 136.3
  formed: C-F in CC(=O)CF 104.7, N-H in CS(=O)(=O)C(N)C(N)=O 114.8

CN(CC(C)(C)C)[N+](=O)[O-] + hydrogen ([H][H]) → CN[N+](=O)[O-] + neopentane (CC(C)(C)C): ΔH -12.6 kcal/mol
  broken: N-C in CN(CC(C)(C)C)[N+](=O)[O-] 86.0, H-H in hydrogen ([H][H]) 104.1
  formed: N-H in CN[N+](=O)[O-] 100.2, C-H in neopentane (CC(C)(C)C) 102.5

NC=CCCO + hydrogen fluoride (F) → NC=CCCF + water (O): ΔH 0.1 kcal/mol
  broken: C-O in NC=CCCO 97.2, F-H in hydrogen fluoride (F) 136.3
  formed: C-F in NC=CCCF 114.8, O-H in water (O) 118.6

COCC#CCF + chlorine (ClCl) → hydrogen chloride (Cl) + COCC#CC(F)Cl: ΔH -27.4 kcal/mol
  broken: H-C in COCC#CCF 88.8, Cl-Cl in chlorine (ClCl) 57.8
  formed: H-Cl in hydrogen chloride (Cl) 103.0, C-Cl in COCC#CC(F)Cl 71.0